# Calculated geometry (isolated molecules, Å, at the energy minimum)

24
C8H10F6
C -0.24 -0.12 1.45
H -0.67 -1.83 -1.53
F -2.01 -3.12 0.22
F -2.10 -2.18 2.15
F -0.25 -3.03 1.46
H -1.92 -0.55 0.17
C 0.23 0.12 -1.45
H -0.79 1.76 0.54
C 0.12 1.22 0.81
C -0.13 -1.22 -0.82
C -0.96 -1.01 0.44
H -0.86 0.04 2.33
H 0.66 1.84 1.53
F 2.02 3.11 -0.21
H 0.67 -0.62 1.78
H 0.79 -1.75 -0.55
C 1.34 2.34 -1.07
F 0.26 3.04 -1.46
H 1.91 0.54 -0.17
F 2.11 2.17 -2.15
C -1.33 -2.34 1.07
C 0.96 1.01 -0.44
H -0.68 0.63 -1.77
H 0.85 -0.03 -2.33

Structure: FC(F)(F)[C@H]1CC[C@H](C(F)(F)F)CC1

21
C7H10ClF3
H 1.48 -1.61 0.66
H -0.25 0.89 -1.57
C 0.67 -1.09 0.14
C -0.67 -1.45 0.77
C -0.24 1.16 -0.51
C 2.23 0.78 -0.42
Cl -2.09 -1.29 -1.55
C -1.82 -0.70 0.14
F 3.25 0.17 0.21
H -1.59 1.14 1.17
H -0.08 2.24 -0.45
H -2.75 -0.93 0.65
C -1.58 0.80 0.12
C 0.90 0.42 0.19
H 0.96 0.74 1.23
F 2.31 0.45 -1.71
H -0.84 -2.52 0.70
H 0.69 -1.42 -0.90
H -2.39 1.31 -0.39
F 2.47 2.10 -0.34
H -0.65 -1.19 1.83

Structure: FC(F)(F)[C@H]1CC[C@@H](Cl)CC1

21
C7H10ClF3
C 1.21 0.66 -1.08
H -0.84 2.08 0.09
H 0.49 0.43 1.58
H 2.13 -0.81 0.21
C -1.24 -0.03 0.39
H -1.62 -0.87 -0.19
C 1.14 -0.58 -0.20
H 1.91 0.50 -1.90
C -0.16 1.00 -1.62
H 1.58 1.51 -0.50
H 0.83 -1.44 -0.79
C 0.08 -1.60 1.83
F 1.27 -1.89 2.35
C 0.14 -0.38 0.94
H -1.94 0.15 1.21
F -0.77 -1.42 2.85
F -0.34 -2.69 1.16
Cl -0.07 2.48 -2.63
C -1.16 1.22 -0.50
H -0.51 0.22 -2.29
H -2.14 1.45 -0.91

Structure: FC(F)(F)[C@H]1CC[C@H](Cl)CC1

31
C13H14ClF3
C -2.68 -0.33 -1.00
C -3.95 0.21 -0.81
H -0.94 1.54 1.21
H -3.18 2.51 1.56
C 0.32 -1.12 0.79
H -2.55 -1.13 -1.72
C 1.71 -1.72 0.58
C 2.17 -0.03 -1.23
C 3.26 0.23 1.04
H -0.37 -1.90 1.11
C -1.58 0.13 -0.28
H 0.35 -0.37 1.59
H -4.80 -0.15 -1.37
C -1.78 1.16 0.64
F 4.21 1.01 0.52
C -3.03 1.71 0.84
H 2.11 -0.77 -2.03
C -0.21 -0.47 -0.49
F 2.33 1.04 1.55
C 2.73 -0.74 0.00
H 2.08 -2.15 1.51
F 3.81 -0.43 2.07
H 2.86 0.74 -1.57
H 0.41 0.98 -1.96
Cl -5.68 1.92 0.36
C 0.78 0.57 -1.02
H 1.62 -2.55 -0.13
H 3.62 -1.30 -0.30
H 0.83 1.41 -0.32
H -0.31 -1.25 -1.25
C -4.11 1.23 0.11

Structure: FC(F)(F)[C@H]1CC[C@@H](c2ccc(Cl)cc2)CC1